**Enthalpies of isomers of C9H10O2S, calculated (gas phase, 298.15 K, machine-learned potential, ±0.9 kJ/mol)**

isomer: relative enthalpy (kJ/mol)
C#C[C@H](O)[C@H](O)Cc1cccs1: 0
C#C[C@H](O)[C@@H](O)Cc1cccs1: 1